## Bond strengths (calculated, gas phase, 298.15 K, ±3 kJ/mol)

### O=C(NC12CCCCC1CCC2)C1CCCCC1

bond: radicals formed | bond dissociation enthalpy (kJ/mol)
C-C: O=[C]NC12CCCCC1CCC2 + [CH]1CCCCC1 | 360.9
C-H: O=C(NC12CCCCC1CCC2)[C]1CCCCC1 + [H] | 389.1
C-N: [NH]C(=O)C1CCCCC1 + C1CCC2CCC[C]2C1 | 389.4
C-H: O=C(NC12CCCC[C]1CCC2)C1CCCCC1 + [H] | 399.1
C-H: O=C(NC12C[CH]CC1CCCC2)C1CCCCC1 + [H] | 401.9
C-N: O=[C]C1CCCCC1 + [NH]C12CCCCC1CCC2 | 401.9
C-H: O=C(NC12CC[CH]C1CCCC2)C1CCCCC1 + [H] | 402.8
C-H: O=C(NC12CCC[CH]C1CCC2)C1CCCCC1 + [H] | 408.5
C-H: O=C(NC12[CH]CCC1CCCC2)C1CCCCC1 + [H] | 410.5
C-H: O=C(NC12CC[CH]CC1CCC2)C1CCCCC1 + [H] | 412.3
C-H: O=C(NC12CCCCC1CCC2)C1C[CH]CCC1 + [H] | 413.5
C-H: O=C(NC12C[CH]CCC1CCC2)C1CCCCC1 + [H] | 414.5
C-H: O=C(NC12CCCCC1CCC2)C1CC[CH]CC1 + [H] | 415.0
C-H: O=C(NC12[CH]CCCC1CCC2)C1CCCCC1 + [H] | 417.5
C-H: O=C(NC12CCCCC1CCC2)C1[CH]CCCC1 + [H] | 418.1
N-H: O=C([N]C12CCCCC1CCC2)C1CCCCC1 + [H] | 445.6

### CS(=O)(=O)c1cccc(S(=O)(=O)NCCN)c1

C-S: [CH3] + NCCNS(=O)(=O)c1cccc([S](=O)=O)c1 | 303.6
N-S: CS(=O)(=O)c1cccc([S](=O)=O)c1 + [NH]CCN | 319.4
C-C: [CH2]NS(=O)(=O)c1cccc(S(C)(=O)=O)c1 + [CH2]N | 335.3
C-S: C[S](=O)=O + NCCNS(=O)(=O)c1c[c]ccc1 | 342.4
C-S: CS(=O)(=O)c1c[c]ccc1 + NCCN[S](=O)=O | 351.1
C-N: [CH2]CNS(=O)(=O)c1cccc(S(C)(=O)=O)c1 + [NH2] | 368.3
C-H: CS(=O)(=O)c1cccc(S(=O)(=O)NC[CH]N)c1 + [H] | 385.1
C-H: CS(=O)(=O)c1cccc(S(=O)(=O)N[CH]CN)c1 + [H] | 388.1
C-N: CS(=O)(=O)c1cccc(S([NH])(=O)=O)c1 + [CH2]CN | 388.8
N-H: CS(=O)(=O)c1cccc(S(=O)(=O)NCC[NH])c1 + [H] | 421.9
N-H: CS(=O)(=O)c1cccc(S(=O)(=O)[N]CCN)c1 + [H] | 433.4
C-H: [CH2]S(=O)(=O)c1cccc(S(=O)(=O)NCCN)c1 + [H] | 437.1
C-H: CS(=O)(=O)c1c[c]cc(S(=O)(=O)NCCN)c1 + [H] | 470.4
C-H: CS(=O)(=O)c1[c]c(S(=O)(=O)NCCN)ccc1 + [H] | 471.1
C-H: CS(=O)(=O)c1[c]ccc(S(=O)(=O)NCCN)c1 + [H] | 474.9
C-H: CS(=O)(=O)c1cc[c]c(S(=O)(=O)NCCN)c1 + [H] | 475.4

### Cc1ccc2c(C=O)c[nH]c2c1

C-H: [CH2]c1ccc2c(C=O)c[nH]c2c1 + [H] | 372.9
C-H: Cc1ccc2c([C]=O)c[nH]c2c1 + [H] | 376.4
N-H: Cc1ccc2c(c1)[N]C=C2C=O + [H] | 391.1
C-C: [CH3] + O=Cc1c[nH]c2c[c]ccc12 | 432.6
C-C: Cc1ccc2[c]c[nH]c2c1 + [CH]=O | 455.4
C-H: Cc1[c]cc2c(C=O)c[nH]c2c1 + [H] | 472.2
C-H: Cc1[c]c2[nH]cc(C=O)c2cc1 + [H] | 475.5
C-H: Cc1c[c]c2c(C=O)c[nH]c2c1 + [H] | 478.1
C-H: Cc1ccc2c(C=O)[c][nH]c2c1 + [H] | 499.8